**Conformers (calculated, isolated molecules, atoms numbered as in the SMILES, hydrogens last, ±0.004 eV)**

**NC(=O)COC(=O)NCC1CC1**

| conformer | shape | relative energy (eV) |
| --- | --- | --- |
| 1 | H13-N1-C2-O3 -5°; N1-C2-C4-O5 55°; C2-C4-O5-C6 -87°; C4-O5-C6-O7 6°; O5-C6-N8-C9 -170°; hydrogen bond N1-H···O7 2.03 Å | 0.000 |
| 2 | H13-N1-C2-O3 -5°; N1-C2-C4-O5 57°; C2-C4-O5-C6 -87°; C4-O5-C6-O7 6°; O5-C6-N8-C9 -169°; hydrogen bond N1-H···O7 2.02 Å | 0.007 |
| 3 | H13-N1-C2-O3 -4°; N1-C2-C4-O5 56°; C2-C4-O5-C6 -87°; C4-O5-C6-O7 5°; O5-C6-N8-C9 173°; hydrogen bond N1-H···O7 2.02 Å | 0.007 |
| 4 | H13-N1-C2-O3 -168°; N1-C2-C4-O5 56°; C2-C4-O5-C6 -87°; C4-O5-C6-O7 6°; O5-C6-N8-C9 -172°; hydrogen bond N1-H···O7 2.02 Å | 0.010 |
| 5 | H13-N1-C2-O3 180°; N1-C2-C4-O5 3°; C2-C4-O5-C6 180°; C4-O5-C6-O7 1°; O5-C6-N8-C9 173° | 0.057 |

**NC(=O)COC(=O)NCC=O**

| conformer | shape | relative energy (eV) |
| --- | --- | --- |
| 1 | H12-N1-C2-O3 169°; N1-C2-C4-O5 -3°; C2-C4-O5-C6 84°; C4-O5-C6-O7 2°; O5-C6-N8-C9 155°; hydrogen bond N1-H···O11 2.24 Å | 0.000 |
| 2 | H12-N1-C2-O3 -169°; N1-C2-C4-O5 58°; C2-C4-O5-C6 -87°; C4-O5-C6-O7 6°; O5-C6-N8-C9 -180°; hydrogen bond N1-H···O7 2.04 Å | 0.026 |
| 3 | H12-N1-C2-O3 -178°; N1-C2-C4-O5 -5°; C2-C4-O5-C6 172°; C4-O5-C6-O7 -1°; O5-C6-N8-C9 -175° | 0.048 |
| 4 | H12-N1-C2-O3 5°; N1-C2-C4-O5 4°; C2-C4-O5-C6 86°; C4-O5-C6-O7 0°; O5-C6-N8-C9 13°; hydrogen bond N1-H···O11 2.09 Å | 0.049 |
| 5 | H12-N1-C2-O3 -177°; N1-C2-C4-O5 5°; C2-C4-O5-C6 90°; C4-O5-C6-O7 0°; O5-C6-N8-C9 -167° | 0.093 |

**NC(=O)COC(=O)NC[N+](=O)[O-]**

| conformer | shape | relative energy (eV) |
| --- | --- | --- |
| 1 | H13-N1-C2-O3 8°; N1-C2-C4-O5 -1°; C2-C4-O5-C6 84°; C4-O5-C6-O7 1°; O5-C6-N8-C9 157° | 0.000 |
| 2 | H13-N1-C2-O3 1°; N1-C2-C4-O5 -55°; C2-C4-O5-C6 88°; C4-O5-C6-O7 -2°; O5-C6-N8-C9 166°; hydrogen bond N1-H···O7 2.13 Å | 0.040 |
| 3 | H13-N1-C2-O3 168°; N1-C2-C4-O5 -58°; C2-C4-O5-C6 88°; C4-O5-C6-O7 -5°; O5-C6-N8-C9 -168°; hydrogen bond N1-H···O7 2.07 Å | 0.050 |
| 4 | H13-N1-C2-O3 -1°; N1-C2-C4-O5 8°; C2-C4-O5-C6 -172°; C4-O5-C6-O7 2°; O5-C6-N8-C9 -165° | 0.076 |

**NCCNC(=O)OCCl**

| conformer | shape | relative energy (eV) |
| --- | --- | --- |
| 1 | H10-N1-C2-C3 75°; N1-C2-C3-N4 56°; C2-C3-N4-C5 158°; C3-N4-C5-O6 -7°; N4-C5-O7-C8 178° | 0.000 |
| 2 | H10-N1-C2-C3 -168°; N1-C2-C3-N4 -60°; C2-C3-N4-C5 -85°; C3-N4-C5-O6 -2°; N4-C5-O7-C8 180° | 0.040 |
| 3 | H10-N1-C2-C3 -75°; N1-C2-C3-N4 179°; C2-C3-N4-C5 75°; C3-N4-C5-O6 -170°; N4-C5-O7-C8 -172° | 0.052 |
| 4 | H10-N1-C2-C3 169°; N1-C2-C3-N4 -55°; C2-C3-N4-C5 -168°; C3-N4-C5-O6 -170°; N4-C5-O7-C8 178° | 0.053 |

**NCCOC(=O)NCBr**

| conformer | shape | relative energy (eV) |
| --- | --- | --- |
| 1 | H10-N1-C2-C3 -66°; N1-C2-C3-O4 62°; C2-C3-O4-C5 84°; C3-O4-C5-O6 5°; O4-C5-N7-C8 18° | 0.000 |
| 2 | H10-N1-C2-C3 -60°; N1-C2-C3-O4 58°; C2-C3-O4-C5 82°; C3-O4-C5-O6 6°; O4-C5-N7-C8 17° | 0.017 |
| 3 | H10-N1-C2-C3 -62°; N1-C2-C3-O4 -63°; C2-C3-O4-C5 164°; C3-O4-C5-O6 4°; O4-C5-N7-C8 17° | 0.023 |
| 4 | H10-N1-C2-C3 -67°; N1-C2-C3-O4 65°; C2-C3-O4-C5 177°; C3-O4-C5-O6 -1°; O4-C5-N7-C8 16° | 0.054 |
| 5 | H10-N1-C2-C3 76°; N1-C2-C3-O4 -179°; C2-C3-O4-C5 84°; C3-O4-C5-O6 0°; O4-C5-N7-C8 -17° | 0.078 |

**NCCOC(=O)NCC(F)(F)F**

| conformer | shape | relative energy (eV) |
| --- | --- | --- |
| 1 | H13-N1-C2-C3 64°; N1-C2-C3-O4 -64°; C2-C3-O4-C5 -85°; C3-O4-C5-O6 -2°; O4-C5-N7-C8 -172° | 0.000 |
| 2 | H13-N1-C2-C3 65°; N1-C2-C3-O4 -65°; C2-C3-O4-C5 179°; C3-O4-C5-O6 1°; O4-C5-N7-C8 -173° | 0.006 |
| 3 | H13-N1-C2-C3 -50°; N1-C2-C3-O4 -60°; C2-C3-O4-C5 101°; C3-O4-C5-O6 1°; O4-C5-N7-C8 -171° | 0.010 |
| 4 | H13-N1-C2-C3 -64°; N1-C2-C3-O4 66°; C2-C3-O4-C5 179°; C3-O4-C5-O6 -1°; O4-C5-N7-C8 -174° | 0.010 |
| 5 | H13-N1-C2-C3 61°; N1-C2-C3-O4 178°; C2-C3-O4-C5 83°; C3-O4-C5-O6 1°; O4-C5-N7-C8 -173° | 0.031 |